Calculated geometry (gas phase, Å, at the energy minimum):

26
C10H12O4
H -2.942 1.497 -2.493
H 2.758 2.533 0.780
H 2.990 0.313 1.872
H -3.130 1.592 -0.026
O 2.254 -1.455 0.411
C -2.385 0.803 -1.881
H -1.490 -0.205 -3.550
C -0.095 -1.906 0.563
H 1.173 -3.071 -0.263
C -0.847 -1.046 -1.686
C -1.568 -0.153 -2.473
C 2.034 0.830 1.831
C -2.488 0.859 -0.493
C -1.770 -0.034 0.294
H -0.220 -1.798 -2.142
C -0.942 -0.987 -0.300
H 0.052 1.862 0.392
H 1.834 1.347 2.764
H 2.158 1.244 -0.268
C 1.188 -1.157 0.891
O 0.748 2.488 0.615
H -0.624 -2.111 1.496
O 0.227 -3.109 -0.075
H -1.851 0.008 1.372
O 0.966 -0.132 1.708
C 1.973 1.787 0.662
SMILES: O=C(OCCO)[C@H](O)c1ccccc1

12
C3H5NOS2
H -1.402 0.405 -0.665
H 1.746 -1.007 1.001
C -1.583 0.403 0.407
H -2.092 -0.504 0.726
C 1.269 -0.052 -1.689
S 1.742 0.836 -2.890
N 0.873 -0.843 -0.873
H -2.163 1.277 0.691
S -0.015 0.546 1.267
O 0.695 1.696 0.669
H 0.168 -1.812 0.819
C 0.762 -0.944 0.537
SMILES: C[S@](=O)CN=C=S